Calculated conformers (isolated molecules, atoms numbered as in the SMILES, hydrogens last, from a machine-learned potential, ±0.004 eV):

COCNCC(=O)N[C@@H]1CNCC[C@H]1CN

conformer: shape | relative energy (eV)
1: C1-O2-C3-N4 -179°; O2-C3-N4-C5 59°; C3-N4-C5-C6 -166°; N4-C5-C6-O7 32°; C5-C6-N8-C9 -177°; N8 on C9 equatorial; C15 on C14 equatorial; hydrogen bond N16-H···O7 2.15 Å | 0.000
2: C1-O2-C3-N4 -67°; O2-C3-N4-C5 164°; C3-N4-C5-C6 68°; N4-C5-C6-O7 21°; C5-C6-N8-C9 -168°; N8 on C9 equatorial; C15 on C14 equatorial; hydrogen bond N8-H···N16 2.07 Å | 0.049
3: C1-O2-C3-N4 68°; O2-C3-N4-C5 55°; C3-N4-C5-C6 86°; N4-C5-C6-O7 -165°; C5-C6-N8-C9 179°; N8 on C9 equatorial; C15 on C14 equatorial; hydrogen bond N8-H···N4 2.17 Å | 0.093
4: C1-O2-C3-N4 -178°; O2-C3-N4-C5 61°; C3-N4-C5-C6 157°; N4-C5-C6-O7 167°; C5-C6-N8-C9 -174°; N8 on C9 equatorial; C15 on C14 equatorial; hydrogen bond N8-H···N4 2.16 Å | 0.100
5: C1-O2-C3-N4 -175°; O2-C3-N4-C5 99°; C3-N4-C5-C6 -88°; N4-C5-C6-O7 172°; C5-C6-N8-C9 -179°; N8 on C9 equatorial; C15 on C14 equatorial; hydrogen bond N8-H···N16 2.26 Å | 0.135

NC(=O)/C=C/C=C\C=C/B(O)O

1: H13-N1-C2-O3 -2°; N1-C2-C4-C5 179°; C4-C5-C6-C7 179°; C6-C7-C8-C9 -180°; C8-C9-B10-O11 -2° | 0.000
2: H13-N1-C2-O3 -177°; N1-C2-C4-C5 179°; C4-C5-C6-C7 180°; C6-C7-C8-C9 179°; C8-C9-B10-O11 -1° | 0.120
3: H13-N1-C2-O3 0°; N1-C2-C4-C5 -179°; C4-C5-C6-C7 -179°; C6-C7-C8-C9 175°; C8-C9-B10-O11 -44° | 0.121
4: H13-N1-C2-O3 -172°; N1-C2-C4-C5 -178°; C4-C5-C6-C7 40°; C6-C7-C8-C9 -172°; C8-C9-B10-O11 -177° | 0.258
5: H13-N1-C2-O3 -180°; N1-C2-C4-C5 178°; C4-C5-C6-C7 -39°; C6-C7-C8-C9 170°; C8-C9-B10-O11 -1° | 0.258

C=CCC[C@@H](C=O)P(C)C

1: C1-C2-C3-C4 118°; C2-C3-C4-C5 -58°; C3-C4-C5-C6 83°; C4-C5-C6-O7 34°; C4-C5-P8-C9 -65° | 0.000
2: C1-C2-C3-C4 -118°; C2-C3-C4-C5 63°; C3-C4-C5-C6 71°; C4-C5-C6-O7 18°; C4-C5-P8-C9 60° | 0.023
3: C1-C2-C3-C4 119°; C2-C3-C4-C5 -64°; C3-C4-C5-C6 165°; C4-C5-C6-O7 23°; C4-C5-P8-C9 -179° | 0.033
4: C1-C2-C3-C4 0°; C2-C3-C4-C5 -178°; C3-C4-C5-C6 66°; C4-C5-C6-O7 -148°; C4-C5-P8-C9 177° | 0.037
5: C1-C2-C3-C4 11°; C2-C3-C4-C5 71°; C3-C4-C5-C6 73°; C4-C5-C6-O7 17°; C4-C5-P8-C9 -42° | 0.056